# Calculated conformers (gas phase, atoms numbered as in the SMILES, hydrogens last, machine-learned potential, ±0.4 kJ/mol)

## CO[C@@H]1COS[C@H]1Cc1cc(Cc2ncno2)c(C(=O)O)cn1

conformer,shape,energy above the lowest (kJ/mol)
1,C1-O2-C3-C4 -166°; S6-C7-C8-C9 -69°; C7-C8-C9-C10 109°; C10-C11-C12-C13 112°; C11-C12-C13-N14 -15°,0.00
2,C1-O2-C3-C4 -169°; S6-C7-C8-C9 -61°; C7-C8-C9-C10 99°; C10-C11-C12-C13 111°; C11-C12-C13-N14 -17°,3.70
3,C1-O2-C3-C4 -167°; S6-C7-C8-C9 -172°; C7-C8-C9-C10 -105°; C10-C11-C12-C13 -3°; C11-C12-C13-N14 94°,5.78
4,C1-O2-C3-C4 -71°; S6-C7-C8-C9 -67°; C7-C8-C9-C10 113°; C10-C11-C12-C13 2°; C11-C12-C13-N14 93°,10.12
5,C1-O2-C3-C4 55°; S6-C7-C8-C9 -61°; C7-C8-C9-C10 104°; C10-C11-C12-C13 114°; C11-C12-C13-N14 -21°,12.82

## CC(=O)CC(=O)OC(=O)CBr

conformer,shape,energy above the lowest (kJ/mol)
1,C1-C2-C4-C5 -172°; C2-C4-C5-O6 -130°; C4-C5-O7-C8 17°; C5-O7-C8-O9 28°; O7-C8-C10-Br11 -170°,0.00
2,C1-C2-C4-C5 -179°; C2-C4-C5-O6 98°; C4-C5-O7-C8 162°; C5-O7-C8-O9 142°; O7-C8-C10-Br11 -152°,3.56
3,C1-C2-C4-C5 70°; C2-C4-C5-O6 0°; C4-C5-O7-C8 162°; C5-O7-C8-O9 144°; O7-C8-C10-Br11 -44°,4.05
4,C1-C2-C4-C5 68°; C2-C4-C5-O6 2°; C4-C5-O7-C8 -164°; C5-O7-C8-O9 -143°; O7-C8-C10-Br11 45°,4.96

## CC(C)(C)[C@@H]1CNC[C@@H](CN)C1

conformer,shape,energy above the lowest (kJ/mol)
1,C1-C2-C5-C6 -57°; C8-C9-C10-N11 -64°; C9-C10-N11-H31 176°; C2 on C5 equatorial; C10 on C9 axial,0.00
2,C1-C2-C5-C6 -58°; C8-C9-C10-N11 -178°; C9-C10-N11-H31 65°; C2 on C5 equatorial; C10 on C9 axial,0.85
3,C1-C2-C5-C6 78°; C8-C9-C10-N11 -63°; C9-C10-N11-H31 175°; C2 on C5 axial; C10 on C9 equatorial,5.64
4,C1-C2-C5-C6 61°; C8-C9-C10-N11 57°; C9-C10-N11-H31 77°; C2 on C5 equatorial; C10 on C9 axial,5.92
5,C1-C2-C5-C6 -44°; C8-C9-C10-N11 61°; C9-C10-N11-H31 166°; C2 on C5 axial; C10 on C9 equatorial,10.28

## O=C(O)CCO/C=C/[SiH3]

conformer,shape,energy above the lowest (kJ/mol)
1,O1-C2-O3-H10 0°; O1-C2-C4-C5 0°; C2-C4-C5-O6 180°; C4-C5-O6-C7 180°; C5-O6-C7-C8 0°,0.00
2,O1-C2-O3-H10 1°; O1-C2-C4-C5 27°; C2-C4-C5-O6 71°; C4-C5-O6-C7 -179°; C5-O6-C7-C8 0°,0.59
3,O1-C2-O3-H10 0°; O1-C2-C4-C5 6°; C2-C4-C5-O6 180°; C4-C5-O6-C7 81°; C5-O6-C7-C8 1°,4.91
4,O1-C2-O3-H10 1°; O1-C2-C4-C5 29°; C2-C4-C5-O6 70°; C4-C5-O6-C7 80°; C5-O6-C7-C8 1°,6.05

## CC(=O)CCO[SiH2]CC(C)=O

conformer,shape,energy above the lowest (kJ/mol)
1,C1-C2-C4-C5 169°; C2-C4-C5-O6 -74°; C4-C5-O6-Si7 110°; C5-O6-Si7-C8 -125°; O6-Si7-C8-C9 62°,0.00
2,C1-C2-C4-C5 136°; C2-C4-C5-O6 -68°; C4-C5-O6-Si7 130°; C5-O6-Si7-C8 -67°; O6-Si7-C8-C9 -59°,7.23
3,C1-C2-C4-C5 165°; C2-C4-C5-O6 -67°; C4-C5-O6-Si7 141°; C5-O6-Si7-C8 -68°; O6-Si7-C8-C9 68°,7.85
4,C1-C2-C4-C5 -170°; C2-C4-C5-O6 175°; C4-C5-O6-Si7 -119°; C5-O6-Si7-C8 72°; O6-Si7-C8-C9 -63°,9.41
5,C1-C2-C4-C5 -168°; C2-C4-C5-O6 73°; C4-C5-O6-Si7 -90°; C5-O6-Si7-C8 -40°; O6-Si7-C8-C9 166°,10.06